Calculated isomers (gas phase, 298.15 K)

**C12H14N2O3 (±3 kJ/mol)**

isomer	enthalpy above the lowest of these (kJ/mol)
C/N=C(\CC(C)=O)Cc1ccc([N+](=O)[O-])cc1	331
C=CCN(C)C(=O)Cc1ccc([N+](=O)[O-])cc1	328
O=C(CC1CC1)NCc1ccc([N+](=O)[O-])cc1	325
CC(C)/C=N/C(=O)Cc1ccc([N+](=O)[O-])cc1	301
CC(C)CC(=O)/N=C/c1ccc([N+](=O)[O-])cc1	296
C=C(C)CC(=O)NCc1ccc([N+](=O)[O-])cc1	283
CC(=O)C/C=N\OC(=O)Cc1ccc(N)cc1	158
CC(=O)CCC(=O)O/N=C/c1ccc(N)cc1	135
CC(=O)NCC(=O)O/N=C/c1ccc(C)cc1	103
CC(=O)N/C=N\OC(=O)CCc1ccccc1	91
COc1ccc(CC(=O)/N=C\NC(C)=O)cc1	28
CC(=O)NCC(=O)C(=O)Cc1ccc(N)cc1	0

**C6H4N2S (±1.7 kJ/mol)**

isomer	enthalpy above the lowest of these (kJ/mol)
c1cc2cscc2nn1	153
c1cc2sccc2nn1	108
c1cc2csnc2cn1	51
c1cc2cnsc2cn1	28
c1ccc2nsnc2c1	18
c1ncc2sccc2n1	15
c1cc2scnc2cn1	6
c1cnc2scnc2c1	0

**C11H14OS (±1 kJ/mol)**

isomer	enthalpy above the lowest of these (kJ/mol)
C=C[C@@H](CC)S/C=C/c1ccco1	4
C=C[C@@H](CC)S/C=C\c1ccco1	0

**C7H12ClP (±1.7 kJ/mol)**

isomer	enthalpy above the lowest of these (kJ/mol)
CP(C)[C@@H]1[C@@H]2[C@@H](CCl)[C@@H]21	171
C#C[C@@H](Cl)CCP(C)C	130
C#CCC[C@@H](Cl)P(C)C	114
CP(C)C=C=CCCCl	106
CP(C)/C(=C/Cl)C1CC1	95
CP(C)[C@@H]1CCC=C1Cl	0

**C16H14N2 (±3 kJ/mol)**

isomer	enthalpy above the lowest of these (kJ/mol)
C=Cc1nc2ccc(Cc3ccccc3)cc2[nH]1	12
c1ccc(CNc2ccnc3ccccc23)cc1	0

**C15H16 (±1 kJ/mol)**

isomer	enthalpy above the lowest of these (kJ/mol)
C=C[C@H]1C=C[C@H](c2ccc(C)cc2)C=C1	0
C=C[C@H]1C=C[C@@H](c2ccc(C)cc2)C=C1	0

**C5H10F3OP (±1.9 kJ/mol)**

isomer	enthalpy above the lowest of these (kJ/mol)
CP(C)COCC(F)(F)F	90
CC(C)[P@@H]COC(F)(F)F	70
CP(C)CCOC(F)(F)F	36
CC(C)C[P@@H]OC(F)(F)F	0

**C13H24N2 (±1 kJ/mol)**

isomer	enthalpy above the lowest of these (kJ/mol)
CN(C1CCCC1)[C@@H]1C[C@H]2CCC[C@@H]2N1	38
CN(C1CCCC1)[C@@H]1C[C@@H]2CCC[C@H]2N1	38
CN(C1CCCC1)[C@@H]1C[C@H]2CCC[C@H]2N1	3
CN(C1CCCC1)[C@@H]1C[C@@H]2CCC[C@@H]2N1	0